Geometry and vibrations of O=C(CCc1ccccc1)OC(=O)CB(O)O, C11H13BO5 (computed, gas phase, Å, at the energy minimum)

Frequencies (harmonic, cm-1): 13, 22, 34, 44, 65, 74, 90, 147, 170, 190, 226, 298, 333, 341, 385, 408, 438, 454, 486, 490, 569, 584, 598, 626, 632, 639, 678, 690, 710, 752, 779, 812, 860, 864, 888, 899, 932, 962, 989, 993, 1008, 1020, 1032, 1035, 1052, 1082, 1101, 1107, 1162, 1175, 1178, 1203, 1229, 1238, 1246, 1290, 1322, 1351, 1371, 1373, 1389, 1457, 1464, 1477, 1485, 1496, 1535, 1632, 1654, 1808, 1824, 3044, 3050, 3068, 3103, 3134, 3150, 3173, 3177, 3189, 3198, 3210, 3793, 3853
Zero-point energy: 147.4 kcal/mol
Entropy at 298.15 K (vibrations below 60 cm^-1 counted as 60): 541.2 J/(mol K)
Rotational constants (GHz): 0.636, 0.380, 0.307

30
O=C(CCc1ccccc1)OC(=O)CB(O)O C11H13BO5
C 1.9609 -1.9123 0.1168
H 0.0259 0.3362 -4.5810
H 0.3202 0.4033 -0.9844
C 1.4104 0.1723 1.8611
O -1.2846 2.0596 -3.5389
C -2.0539 -1.0060 1.4977
O -1.7729 2.9064 -0.8089
C -1.9447 -0.2149 0.2261
H -2.1538 -2.0483 1.2067
C 0.7603 -1.8872 0.8180
H 2.1634 -2.7220 -0.5697
H 1.1903 0.9953 2.5289
B -0.4019 1.2306 -2.9277
H -2.9739 -0.7118 2.0050
C 2.8922 -0.8939 0.2887
C 0.4685 -0.8425 1.6970
H -0.9441 0.1972 2.8987
C -1.2254 1.8617 -0.6056
C -0.8527 -0.7781 2.4235
H -1.6880 2.6785 -2.9212
O -1.6540 1.0951 0.4802
H 3.8216 -0.9093 -0.2623
H -0.8873 -1.5268 3.2169
O -2.0990 -0.6342 -0.8868
H 0.0414 -2.6813 0.6641
H 3.3316 0.9457 1.3046
C 2.6158 0.1474 1.1673
O 0.2746 0.3053 -3.6544
H 0.7223 2.0947 -1.2820
C -0.0635 1.3394 -1.3784